Computed electron affinities of radicals (isolated molecules, 298.15 K, ±0.02 eV)

{"radical": "C#CC(C)C[CH]C=O", "anion": "C#CC(C)C[CH-]C=O", "electron_affinity_ev": 1.914}
{"radical": "[C]#CC(C)CCC=O", "anion": "[C-]#CC(C)CCC=O", "electron_affinity_ev": 3.148}